Computed enthalpies of isomers (isolated molecules, 298.15 K, from a machine-learned potential, ±0.9 kJ/mol):

C8H9F3O2S:

isomer	ΔH relative to the lowest isomer listed (kJ/mol)
C=C[C@H](OC(C)=O)S/C=C/C(F)(F)F	0.0
C=C[C@H](OC(C)=O)S/C=C\C(F)(F)F	8.3

C8H13FO2:

isomer	ΔH relative to the lowest isomer listed (kJ/mol)
CC(=O)O[C@H]1CCCC[C@@H]1F	0.0
CC(=O)O[C@H]1CCCC[C@H]1F	0.6